Effects of one substituent (computed, isolated molecules, 298.15 K, ±0.5 kcal/mol):

**Bond dissociation enthalpy**

substituent: molecule, product, bond dissociation enthalpy (kcal/mol)
formyl: CN(C)CC(=O)N(C)CC=O, C[N]C(=O)CN(C)C + [CH2]C=O, 83.8
dimethylamino: CN(C)CC(=O)N(C)CN(C)C, C[N]C(=O)CN(C)C + [CH2]N(C)C, 84.5
acetamido: CC(=O)NCN(C)C(=O)CN(C)C, [CH2]NC(C)=O + C[N]C(=O)CN(C)C, 89.0
methoxy: COCN(C)C(=O)CN(C)C, [CH2]OC + C[N]C(=O)CN(C)C, 90.7
ethyl: CCCN(C)C(=O)CN(C)C, [CH2]CC + C[N]C(=O)CN(C)C, 90.8
tert-butyl: CN(C)CC(=O)N(C)CC(C)(C)C, C[N]C(=O)CN(C)C + [CH2]C(C)(C)C, 91.0
chloro: CN(C)CC(=O)N(C)CCl, C[N]C(=O)CN(C)C + [CH2]Cl, 91.8
methylsulfonyl: CN(C)CC(=O)N(C)CS(C)(=O)=O, C[N]C(=O)CN(C)C + [CH2]S(C)(=O)=O, 94.4

**Diels-Alder reaction with 1,3-butadiene with C=CC=C**

substituent: molecule, product, reaction enthalpy (kcal/mol)
methoxy: C=CC(OC)OC(=O)CC(C)=O, COC(OC(=O)CC(C)=O)C1CC=CCC1, -42.4
cyanomethyl: C=CC(CC#N)OC(=O)CC(C)=O, CC(=O)CC(=O)OC(CC#N)C1CC=CCC1, -41.9
H: C=CCOC(=O)CC(C)=O, CC(=O)CC(=O)OCC1CC=CCC1, -41.2
4-chlorophenyl: C=CC(OC(=O)CC(C)=O)c1ccc(Cl)cc1, CC(=O)CC(=O)OC(c1ccc(Cl)cc1)C1CC=CCC1, -40.8
cyclobutyl: C=CC(OC(=O)CC(C)=O)C1CCC1, CC(=O)CC(=O)OC(C1CC=CCC1)C1CCC1, -40.1
dimethylphosphino: C=CC(OC(=O)CC(C)=O)P(C)C, CC(=O)CC(=O)OC(C1CC=CCC1)P(C)C, -40.0

**Proton affinity**

substituent: molecule, product, proton affinity (kcal/mol)
chloromethyl: CSCOC(=O)OCCCl, CSCOC(=[OH+])OCCCl, 201.3
H: COC(=O)OCSC, COC(=[OH+])OCSC, 201.4
fluoromethyl: CSCOC(=O)OCCF, CSCOC(=[OH+])OCCF, 202.8
vinyl: C=CCOC(=O)OCSC, C=CCOC(=[OH+])OCSC, 203.4
2-thienyl: CSCOC(=O)OCc1cccs1, CSCOC(=[OH+])OCc1cccs1, 204.2
phenoxy: CSCOC(=O)OCOc1ccccc1, CSCOC(=[OH+])OCOc1ccccc1, 204.5
2-furyl: CSCOC(=O)OCc1ccco1, CSCOC(=[OH+])OCc1ccco1, 206.1
dimethylphosphino: CSCOC(=O)OCP(C)C, CSCOC(=[OH+])OCP(C)C, 206.8